Computed reaction energies (gas phase, 298.15 K, machine-learned potential, ±2 kJ/mol)

| reaction | type | ΔH (kJ/mol) | ΔG (kJ/mol) |
| --- | --- | --- | --- |
| CC(C)(C=O)CC=O + C ⇌ CC(C)CC=O + CC=O | exchange of groups with methane | 16.6 | 6.2 |
| CC(C)(C=O)CC=O + NO ⇌ CC(C)(C=O)CC=NO + O | oxime formation | -55.7 | -50.9 |
| CC(C)(C=O)CCN + [H][H] ⇌ CC(C)(CO)CCN | hydrogenation of the C=O bond | -81.5 | -41.7 |
| CC(C)(C=O)CCN + ClCl ⇌ CC(C)(C=O)C(Cl)CN + Cl | chlorination of a saturated carbon | -129.7 | -124.5 |
| CC(C)(C=O)CCO ⇌ CC(C)(C=O)CC=O + [H][H] | loss of hydrogen from the alcohol | 73.8 | 35.1 |
| CC(C)(C=O)CCO + O ⇌ CC(C)(CCO)C(O)O | hydration of the carbonyl group | -24.1 | 27.7 |
| CC(C)(C=O)CCl + C#N ⇌ CC(C)(CCl)C(O)C#N | addition of hydrogen cyanide to the carbonyl group | -61.6 | -14.0 |
| CC(C)(C=O)CCl + C ⇌ CC(C)CCl + CC=O | exchange of groups with methane | 15.3 | 5.4 |
| CC(C)(C=O)CF + C#N ⇌ CC(C)(CF)C(O)C#N | addition of hydrogen cyanide to the carbonyl group | -62.2 | -13.0 |
| CC(C)(C=O)CF + O ⇌ CC(C)(CF)C(O)O | hydration of the carbonyl group | -37.1 | 13.8 |
| CC(C)(C=O)CO + O ⇌ CC(C)(CO)C(O)O | hydration of the carbonyl group | -31.1 | 18.1 |
| CC(C)(C=O)CO ⇌ CC(C)(C=O)C=O + [H][H] | loss of hydrogen from the alcohol | 86.4 | 47.0 |